Calculated deprotonation enthalpies (gas phase, 298.15 K, ±0.03 eV):

COC(=O)C1CC(C(C)=O)CCC1=O

{"ion_formed": "COC(=O)[C-]1CC(C(C)=O)CCC1=O", "atom": "C", "deprotonation_enthalpy_ev": 14.877}
{"ion_formed": "[CH2-]C(=O)C1CCC(=O)C(C(=O)OC)C1", "atom": "C", "deprotonation_enthalpy_ev": 15.416}
{"ion_formed": "COC(=O)C1C[C-](C(C)=O)CCC1=O", "atom": "C", "deprotonation_enthalpy_ev": 15.452}
{"ion_formed": "COC(=O)C1CC(C(C)=O)C[CH-]C1=O", "atom": "C", "deprotonation_enthalpy_ev": 15.491}

C=CC(OC#N)C(=O)O

{"ion_formed": "C=CC(OC#N)C(=O)[O-]", "atom": "O", "deprotonation_enthalpy_ev": 14.047}
{"ion_formed": "C=C[C-](OC#N)C(=O)O", "atom": "C", "deprotonation_enthalpy_ev": 14.571}

CSc1ccc2ccc(S(C)(=O)=O)cc2n1

{"ion_formed": "[CH2-]S(=O)(=O)c1ccc2ccc(SC)nc2c1", "atom": "C", "deprotonation_enthalpy_ev": 15.581}

CC(=O)ON1CCOC(C(C)(C)C)C1

{"ion_formed": "[CH2-]C(=O)ON1CCOC(C(C)(C)C)C1", "atom": "C", "deprotonation_enthalpy_ev": 15.973}

CC(C)(C)c1ccc2c(Br)c[nH]c2c1

{"ion_formed": "CC(C)(C)c1ccc2c(Br)c[n-]c2c1", "atom": "N", "deprotonation_enthalpy_ev": 14.799}